A distorted molecule, calculated positions (Å) and forces (eV/Å, ±0.009). Atoms in the order of the SMILES, hydrogens last

## N#C[C@H](CCl)CC=O

Energy above the relaxed shape: 0.132 eV

N1: at (-2.172, -1.360, -1.785); force (-1.088, -0.713, -0.736)
C2: at (-1.299, -0.782, -1.324); force (1.122, 0.677, 1.143)
C3: at (-0.223, -0.049, -0.631); force (0.475, 0.036, -1.516)
C4: at (1.072, -0.883, -0.632); force (0.261, 0.511, -0.257)
Cl5: at (0.902, -2.314, 0.391); force (0.044, -0.287, 0.133)
C6: at (-0.665, 0.431, 0.727); force (0.811, 1.436, -0.595)
C7: at (0.276, 1.483, 1.298); force (-0.251, -1.246, 0.014)
O8: at (1.244, 1.898, 0.731); force (0.640, 0.467, -0.657)
H9: at (0.000, 0.807, -1.302); force (-0.053, -0.191, 0.551)
H10: at (1.902, -0.277, -0.230); force (-0.484, -0.346, -0.269)
H11: at (1.309, -1.218, -1.656); force (-0.124, 0.158, 0.585)
H12: at (-1.614, 0.922, 0.651); force (-0.793, 0.139, -0.004)
H13: at (-0.755, -0.375, 1.398); force (-0.164, -0.953, 0.957)
H14: at (0.077, 1.793, 2.312); force (-0.395, 0.309, 0.649)